Calculated enthalpies of isomers (isolated molecules, 298.15 K)

C9H9F3OS (±1 kJ/mol)

isomer: relative enthalpy (kJ/mol)
FC(F)(F)O[C@H]1CC[C@@H]1c1cccs1: 0
FC(F)(F)O[C@H]1CC[C@H]1c1cccs1: 11

C10H17ClN2O2 (±1 kJ/mol)

O=[N+]([O-])[C@H]1[C@H]2CCCCN[C@H]2CC[C@@H]1Cl: 0
O=[N+]([O-])[C@H]1[C@H]2CCCCN[C@@H]2CC[C@H]1Cl: 0
O=[N+]([O-])[C@H]1[C@H]2CCCCN[C@@H]2CC[C@@H]1Cl: 3
O=[N+]([O-])[C@H]1[C@H]2CCCCN[C@H]2CC[C@H]1Cl: 7

C9H6N2O2 (±1 kJ/mol)

N#CC(=O)c1cccc(/C=N/O)c1: 0
N#CC(=O)c1cccc(/C=N\O)c1: 9

C13H13ClO2 (±1.1 kJ/mol)

C=C(C)/C=C/C(=O)OCc1ccc(Cl)cc1: 0
C=C(C)/C=C\C(=O)OCc1ccc(Cl)cc1: 26

C8H13NO (±1.9 kJ/mol)

CC(=O)[C@]12C[C@H]1CCCN2: 0
O=C[C@H]1CC[C@H]2NC[C@H]2C1: 26
C1C[C@H]2[C@H]3CC[C@H]3O[C@H]2N1: 29
C=C[C@H]1CCC[C@@H]1/C=N/O: 125
O/N=C/[C@H]1[C@@H]2CCCC[C@H]12: 136
O/N=C/[C@H]1CC[C@H]2C[C@H]2C1: 142
C#C[C@H]1CCCC[C@@H]1NO: 205
C#CC1(NO)CCCCC1: 210

C8H10OS (±1.9 kJ/mol)

C[S@](=O)Cc1ccccc1: 0
COc1cscc1C1CC1: 89
C#C[C@H]1CCC(=O)[C@H](S)C1: 92
C#C[C@H]1CC[C@@H](SC)C1=O: 117

C9H13NO3 (±2 kJ/mol)

CC(=O)NC(=O)CCC(=O)C1CC1: 0
C=CC/C=C/C(=O)OCNC(C)=O: 43
COC(=O)/C(=C\NC(C)=O)C1CC1: 48
NC(=O)[C@H](O)/C=C\C(=O)C1CCC1: 81
C=C[C@H]1CCN(OC(C)=O)C(=O)C1: 137
COC/C(=N\Cc1ccco1)OC: 208

C12H16N6O5S (±1.4 kJ/mol)

Cc1[nH]c(CC(=O)O)nc1C(C)(C)/N=C/c1nnoc1S(N)(=O)=O: 0
Cc1[nH]c(CC(=O)O)nc1C(C)(C)/N=C\c1nnoc1S(N)(=O)=O: 20